Bonds broken and formed, calculated (gas phase, 298.15 K, bond dissociation enthalpies in kJ/mol, machine-learned potential, ±3 kJ/mol)

NS(=O)(=O)c1[nH]ncc1CNc1ccc2ccccc2c1 + ClCl → ClCNc1ccc2ccccc2c1 + NS(=O)(=O)c1[nH]ncc1Cl; broken C-C in NS(=O)(=O)c1[nH]ncc1CNc1ccc2ccccc2c1 443.3, Cl-Cl in ClCl 242.0; formed C-Cl in ClCNc1ccc2ccccc2c1 327.8, C-Cl in NS(=O)(=O)c1[nH]ncc1Cl 425.6; ΔH 685.3 - 753.4 = -68.1 kJ/mol